# Computed geometry (isolated molecules, Å, at the energy minimum)

18
C6H9ClN2
H -0.03 -1.12 1.61
N 1.47 -2.74 -0.69
H 1.84 1.64 0.29
H -1.91 0.16 -0.43
C -0.08 -0.67 -1.15
H -1.75 -1.57 -0.10
H 1.58 0.57 -1.76
C -0.67 -0.30 1.26
C 0.80 -1.83 -0.90
N 1.20 0.86 0.25
H 0.07 1.44 -1.45
H 0.66 1.14 2.21
C 0.20 0.95 1.24
C -1.21 -0.62 -0.12
Cl -0.92 2.43 1.01
C 0.72 0.63 -1.10
H -1.48 -0.16 1.98
H -0.49 -0.79 -2.15
SMILES: N#C[C@H]1CC[C@H](Cl)NC1

18
C6H9ClN2
H 1.99 0.43 1.39
N 0.14 -2.46 -1.85
C -0.33 -1.84 -0.99
C 1.28 0.17 0.61
H -2.08 0.15 -1.33
H -1.73 -1.54 0.52
H 0.14 0.75 -1.81
C -1.38 0.33 -0.52
H 0.58 -1.65 1.53
C 0.67 1.43 0.02
Cl 1.95 2.47 -0.66
N -0.31 1.18 -1.01
H -1.91 0.87 0.27
C -0.89 -1.00 0.08
C 0.17 -0.72 1.15
H 0.19 2.01 0.80
H 1.84 -0.35 -0.18
H -0.33 -0.22 1.99
SMILES: N#C[C@H]1CC[C@@H](Cl)NC1